## Binding of pairs of molecules, calculated (isolated molecules, best geometry found, against the relaxed molecules far apart, from a machine-learned potential, ±0.004 eV)

pair: interaction energy (eV)
C#C[C@@](C)(N)O with O (water): -0.402
c1ccccc1 (benzene) with CC#N (acetonitrile): -0.176
CC1=NOCC1 with ClC(Cl)Cl (chloroform): -0.295